Bond dissociation enthalpy by substituent (calculated, gas phase, 298.15 K, ±0.019 eV)

substituent          molecule                product                            bond dissociation enthalpy (eV)
hydroxy              COCCCCO                 [CH2]CCOC + [CH2]O                 3.835
bromo                COCCCCBr                [CH2]CCOC + [CH2]Br                3.926
H                    CCCCOC                  [CH3] + [CH2]CCOC                  3.883
ethyl                CCCCCCOC                [CH2]CC + [CH2]CCOC                3.832
dimethoxyphosphoryl  COCCCCP(=O)(OC)OC       [CH2]CCOC + [CH2]P(=O)(OC)OC       3.928
carboxy              COCCCCC(=O)O            [CH2]CCOC + [CH2]C(=O)O            3.756
methoxy              COCCCCOC                [CH2]OC + [CH2]CCOC                3.765
formyl               COCCCCC=O               [CH2]CCOC + [CH2]C=O               3.638
methylthio           COCCCCSC                [CH2]CCOC + [CH2]SC                3.549
methylsulfonyl       COCCCCS(C)(=O)=O        [CH2]CCOC + [CH2]S(C)(=O)=O        4.045
carbamoyl            COCCCCC(N)=O            [CH2]CCOC + [CH2]C(N)=O            3.765
azidocarbonyl        COCCCCC(=O)N=[N+]=[N-]  [CH2]CCOC + [CH2]C(=O)N=[N+]=[N-]  3.779
aminomethyl          COCCCCCN                [CH2]CCOC + [CH2]CN                3.859
hydroxymethyl        COCCCCCO                [CH2]CCOC + [CH2]CO                3.881
cyclopropyl          COCCCCC1CC1             [CH2]CCOC + [CH2]C1CC1             3.747
methoxycarbonyl      COCCCCC(=O)OC           [CH2]CCOC + [CH2]C(=O)OC           3.723
trifluoromethyl      COCCCCC(F)(F)F          [CH2]CCOC + [CH2]C(F)(F)F          4.047
fluoro               COCCCCF                 [CH2]CCOC + [CH2]F                 4.015
chloro               COCCCCCl                [CH2]CCOC + [CH2]Cl                3.871
vinyl                C=CCCCCOC               [CH2]C=C + [CH2]CCOC               3.242

substituent      molecule                 product                       bond dissociation enthalpy (eV)
H                O=C(CO)OCBr              O=[C]CO + [O]CBr              4.220
isopropyl        CC(C)C(O)C(=O)OCBr       CC(C)C(O)[C]=O + [O]CBr       4.247
fluoro           O=C(OCBr)C(O)F           O=[C]C(O)F + [O]CBr           4.216
cyclopropyl      O=C(OCBr)C(O)C1CC1       O=[C]C(O)C1CC1 + [O]CBr       4.219
phenyl           O=C(OCBr)C(O)c1ccccc1    O=[C]C(O)c1ccccc1 + [O]CBr    4.241
methoxy          COC(O)C(=O)OCBr          COC(O)[C]=O + [O]CBr          4.200
chloro           O=C(OCBr)C(O)Cl          O=[C]C(O)Cl + [O]CBr          4.237
acetoxy          CC(=O)OC(O)C(=O)OCBr     CC(=O)OC(O)[C]=O + [O]CBr     4.163
trifluoromethyl  O=C(OCBr)C(O)C(F)(F)F    O=[C]C(O)C(F)(F)F + [O]CBr    4.229
acetyl           CC(=O)C(O)C(=O)OCBr      CC(=O)C(O)[C]=O + [O]CBr      4.146
aminomethyl      NCC(O)C(=O)OCBr          NCC(O)[C]=O + [O]CBr          4.175
mercapto         O=C(OCBr)C(O)S           O=[C]C(O)S + [O]CBr           4.192
cyano            N#CC(O)C(=O)OCBr         N#CC(O)[C]=O + [O]CBr         4.248
dimethylamino    CN(C)C(O)C(=O)OCBr       CN(C)C(O)[C]=O + [O]CBr       4.209
benzyl           O=C(OCBr)C(O)Cc1ccccc1   O=[C]C(O)Cc1ccccc1 + [O]CBr   4.248
hydroxy          O=C(OCBr)C(O)O           O=[C]C(O)O + [O]CBr           4.204
hydroxymethyl    O=C(OCBr)C(O)CO          O=[C]C(O)CO + [O]CBr          4.261
methoxycarbonyl  COC(=O)C(O)C(=O)OCBr     COC(=O)C(O)[C]=O + [O]CBr     4.119
carboxy          O=C(O)C(O)C(=O)OCBr      O=[C]C(O)C(=O)O + [O]CBr      4.164
methylsulfonyl   CS(=O)(=O)C(O)C(=O)OCBr  CS(=O)(=O)C(O)[C]=O + [O]CBr  4.254

substituent                molecule                    product                             bond dissociation enthalpy (eV)
4-cyanophenyl              N#Cc1ccc(CCC(N)Br)cc1       [CH2]Cc1ccc(C#N)cc1 + N[CH]Br       3.882
4-(trifluoromethyl)phenyl  NC(Br)CCc1ccc(C(F)(F)F)cc1  N[CH]Br + [CH2]Cc1ccc(C(F)(F)F)cc1  3.912
mercapto                   NC(Br)CCS                   N[CH]Br + [CH2]CS                   3.842
4-fluorophenyl             NC(Br)CCc1ccc(F)cc1         N[CH]Br + [CH2]Cc1ccc(F)cc1         3.914
H                          CCC(N)Br                    [CH2]C + N[CH]Br                    3.835
dimethylphosphino          CP(C)CCC(N)Br               [CH2]CP(C)C + N[CH]Br               3.791